Isomers (computed, gas phase, 298.15 K):

C13H16ClNO (±0.011 eV)

isomer: relative enthalpy (eV)
C=CO[C@@H](/C=C/N(C)C)c1ccc(Cl)cc1: 0.000
C=CO[C@@H](/C=C\N(C)C)c1ccc(Cl)cc1: 0.184

C9H12O2 (±0.009 eV)

C=C/C=C(\C=C)C(=O)CCO: 0.000
C=C/C=C(/C=C)C(=O)CCO: 0.033

C7H11NO2S (±0.009 eV)

CS[C@@H]1CC[C@@H](C(N)=O)C1=O: 0.000
CS[C@@H]1CC[C@H](C(N)=O)C1=O: 0.000

C11H14N2O4S (±0.03 eV)

CC(=O)NCC(=O)Nc1cccc(S(C)(=O)=O)c1: 0.000
CC(=O)N[C@@H](NC(=O)c1ccccc1)S(C)(=O)=O: 0.039
CC(=O)CNS(=O)(=O)c1cccc(NC(C)=O)c1: 0.425
O=C(Oc1ncns1)[C@@]12CCOC[C@H]1CCCO2: 1.366
CN(/C=C/S(C)(=O)=O)Cc1ccc([N+](=O)[O-])cc1: 4.391